Calculated conformers (isolated molecules, atoms numbered as in the SMILES, hydrogens last, ±0.004 eV):

O=C[C@@](OCOC(F)(F)F)(OC(F)(F)F)[C@H]1C[C@@H]2C[C@@H]21:

conformer	shape	relative energy (eV)
1	O1-C2-C3-O4 13°; C2-C3-O4-C5 62°; C3-O4-C5-O6 90°; O4-C5-O6-C7 86°; C5-O6-C7-F8 66°	0.000
2	O1-C2-C3-O4 -153°; C2-C3-O4-C5 -171°; C3-O4-C5-O6 81°; O4-C5-O6-C7 80°; C5-O6-C7-F8 -65°	0.003
3	O1-C2-C3-O4 111°; C2-C3-O4-C5 51°; C3-O4-C5-O6 -77°; O4-C5-O6-C7 -84°; C5-O6-C7-F8 180°	0.043
4	O1-C2-C3-O4 14°; C2-C3-O4-C5 61°; C3-O4-C5-O6 80°; O4-C5-O6-C7 78°; C5-O6-C7-F8 176°	0.077
5	O1-C2-C3-O4 -147°; C2-C3-O4-C5 63°; C3-O4-C5-O6 92°; O4-C5-O6-C7 174°; C5-O6-C7-F8 178°	0.136

O=C[C@@H](Oc1cc(NO)sn1)S(=O)(=O)N[C@@H](O)[C@@H]1CN[C@H]2S[C@H]2C1:

conformer	shape	relative energy (eV)
1	O1-C2-C3-O4 160°; C2-C3-O4-C5 -152°; C3-O4-C5-C6 -171°; C6-C7-N8-O9 -167°; C7-N8-O9-H29 -121°; hydrogen bond O17-H···O1 1.93 Å	0.000
2	O1-C2-C3-O4 145°; C2-C3-O4-C5 -157°; C3-O4-C5-C6 21°; C6-C7-N8-O9 176°; C7-N8-O9-H29 100°; hydrogen bond O17-H···O14 2.22 Å	0.018
3	O1-C2-C3-O4 -14°; C2-C3-O4-C5 -73°; C3-O4-C5-C6 176°; C6-C7-N8-O9 167°; C7-N8-O9-H29 121°	0.041
4	O1-C2-C3-O4 123°; C2-C3-O4-C5 -90°; C3-O4-C5-C6 20°; C6-C7-N8-O9 165°; C7-N8-O9-H29 122°	0.056
5	O1-C2-C3-O4 141°; C2-C3-O4-C5 -125°; C3-O4-C5-C6 167°; C6-C7-N8-O9 -19°; C7-N8-O9-H29 121°; hydrogen bond O17-H···N11 1.97 Å	0.110

O=C[C@@H](Oc1cc(NO)sn1)S(=O)(=O)N[C@@H](O)[C@H]1CN[C@H]2S[C@H]2C1:

conformer	shape	relative energy (eV)
1	O1-C2-C3-O4 14°; C2-C3-O4-C5 -126°; C3-O4-C5-C6 -171°; C6-C7-N8-O9 3°; C7-N8-O9-H29 -121°; hydrogen bond O17-H···O13 2.20 Å	0.000
2	O1-C2-C3-O4 166°; C2-C3-O4-C5 -147°; C3-O4-C5-C6 -167°; C6-C7-N8-O9 167°; C7-N8-O9-H29 121°; hydrogen bond O17-H···O14 2.11 Å	0.181
3	O1-C2-C3-O4 132°; C2-C3-O4-C5 -161°; C3-O4-C5-C6 13°; C6-C7-N8-O9 -10°; C7-N8-O9-H29 122°; hydrogen bond O17-H···N11 2.04 Å; hydrogen bond N20-H···O14 2.28 Å	0.233
4	O1-C2-C3-O4 5°; C2-C3-O4-C5 -81°; C3-O4-C5-C6 176°; C6-C7-N8-O9 20°; C7-N8-O9-H29 -119°	0.238
5	O1-C2-C3-O4 -12°; C2-C3-O4-C5 -148°; C3-O4-C5-C6 -162°; C6-C7-N8-O9 18°; C7-N8-O9-H29 -121°	0.264

O=C[C@@H](S)c1ccoc1:

conformer	shape	relative energy (eV)
1	O1-C2-C3-S4 -113°; C2-C3-S4-H12 70°; C2-C3-C5-C6 173°	0.000
2	O1-C2-C3-S4 108°; C2-C3-S4-H12 -57°; C2-C3-C5-C6 -66°	0.002
3	O1-C2-C3-S4 8°; C2-C3-S4-H12 -15°; C2-C3-C5-C6 -67°	0.021
4	O1-C2-C3-S4 -109°; C2-C3-S4-H12 66°; C2-C3-C5-C6 -50°	0.033
5	O1-C2-C3-S4 112°; C2-C3-S4-H12 81°; C2-C3-C5-C6 -58°	0.061